**Conformers (computed, isolated molecules, atoms numbered as in the SMILES, hydrogens last, ±0.004 eV)**

NCN(C=O)CC1CC1:

| conformer | shape | ΔE (eV) |
| --- | --- | --- |
| 1 | H10-N1-C2-N3 -64°; N1-C2-N3-C4 74°; C2-N3-C4-O5 2°; C2-N3-C6-C7 68°; N3-C6-C7-C8 -87° | 0.000 |
| 2 | H10-N1-C2-N3 -65°; N1-C2-N3-C4 -106°; C2-N3-C4-O5 179°; C2-N3-C6-C7 84°; N3-C6-C7-C8 150° | 0.037 |
| 3 | H10-N1-C2-N3 65°; N1-C2-N3-C4 110°; C2-N3-C4-O5 178°; C2-N3-C6-C7 -90°; N3-C6-C7-C8 86° | 0.052 |
| 4 | H10-N1-C2-N3 62°; N1-C2-N3-C4 98°; C2-N3-C4-O5 -176°; C2-N3-C6-C7 81°; N3-C6-C7-C8 72° | 0.055 |
| 5 | H10-N1-C2-N3 -75°; N1-C2-N3-C4 114°; C2-N3-C4-O5 179°; C2-N3-C6-C7 -82°; N3-C6-C7-C8 -148° | 0.059 |

NCN(C=O)Cc1ccc(F)cc1:

| conformer | shape | ΔE (eV) |
| --- | --- | --- |
| 1 | H14-N1-C2-N3 -54°; N1-C2-N3-C4 114°; C2-N3-C4-O5 174°; C2-N3-C6-C7 -74°; N3-C6-C7-C8 108° | 0.000 |
| 2 | H14-N1-C2-N3 -76°; N1-C2-N3-C4 122°; C2-N3-C4-O5 173°; C2-N3-C6-C7 -72°; N3-C6-C7-C8 -70° | 0.001 |
| 3 | H14-N1-C2-N3 -62°; N1-C2-N3-C4 72°; C2-N3-C4-O5 2°; C2-N3-C6-C7 62°; N3-C6-C7-C8 -113° | 0.001 |
| 4 | H14-N1-C2-N3 163°; N1-C2-N3-C4 90°; C2-N3-C4-O5 5°; C2-N3-C6-C7 -69°; N3-C6-C7-C8 131° | 0.026 |
| 5 | H14-N1-C2-N3 165°; N1-C2-N3-C4 87°; C2-N3-C4-O5 5°; C2-N3-C6-C7 -70°; N3-C6-C7-C8 138° | 0.026 |

Nc1ccc(CN(C=O)CC2CCC2)cc1:

| conformer | shape | ΔE (eV) |
| --- | --- | --- |
| 1 | H17-N1-C2-C3 28°; C4-C5-C6-N7 117°; C5-C6-N7-C8 93°; C6-N7-C8-O9 -2°; C6-N7-C10-C11 66° | 0.000 |
| 2 | H17-N1-C2-C3 -156°; C4-C5-C6-N7 121°; C5-C6-N7-C8 114°; C6-N7-C8-O9 179°; C6-N7-C10-C11 85° | 0.025 |
| 3 | H17-N1-C2-C3 -27°; C4-C5-C6-N7 56°; C5-C6-N7-C8 -119°; C6-N7-C8-O9 -179°; C6-N7-C10-C11 77° | 0.030 |
| 4 | H17-N1-C2-C3 -157°; C4-C5-C6-N7 -54°; C5-C6-N7-C8 123°; C6-N7-C8-O9 177°; C6-N7-C10-C11 -68° | 0.032 |
| 5 | H17-N1-C2-C3 -157°; C4-C5-C6-N7 -49°; C5-C6-N7-C8 123°; C6-N7-C8-O9 177°; C6-N7-C10-C11 -82° | 0.032 |

Nc1ccc(CN(C=O)Cc2ccco2)cc1:

| conformer | shape | ΔE (eV) |
| --- | --- | --- |
| 1 | H18-N1-C2-C3 -26°; C4-C5-C6-N7 -66°; C5-C6-N7-C8 110°; C6-N7-C8-O9 0°; C6-N7-C10-C11 -63° | 0.000 |
| 2 | H18-N1-C2-C3 -156°; C4-C5-C6-N7 -53°; C5-C6-N7-C8 119°; C6-N7-C8-O9 -179°; C6-N7-C10-C11 -53° | 0.011 |
| 3 | H18-N1-C2-C3 -27°; C4-C5-C6-N7 57°; C5-C6-N7-C8 -117°; C6-N7-C8-O9 178°; C6-N7-C10-C11 56° | 0.013 |
| 4 | H18-N1-C2-C3 157°; C4-C5-C6-N7 114°; C5-C6-N7-C8 128°; C6-N7-C8-O9 172°; C6-N7-C10-C11 -74° | 0.020 |